**Geometry of O=C(O)/C=C\Br, C3H3BrO2, computed (isolated molecules, Å, at the energy minimum)**

9
O=C(O)/C=C\Br C3H3BrO2
H 0.29 -1.67 1.88
H -1.32 -0.19 0.93
O 0.89 0.72 -1.36
C -0.34 -0.24 0.47
C -0.12 0.62 -0.70
O -1.24 1.33 -0.96
C 0.55 -1.07 1.02
H -1.03 1.88 -1.74
Br 2.31 -1.37 0.46

Rotational constants (GHz): 7.153, 1.148, 0.989